Conformers (calculated, isolated molecules, atoms numbered as in the SMILES, hydrogens last, machine-learned potential, ±0.4 kJ/mol)

COC(=O)Cc1snc([C@@H](CO)/N=N/c2ccccn2)c1N

conformer: shape | ΔE (kJ/mol)
1: C1-O2-C3-O4 2°; O2-C3-C5-C6 98°; C3-C5-C6-S7 -115°; N8-C9-C10-C11 -16°; C9-C10-C11-O12 61°; hydrogen bond O12-H···N8 2.04 Å; hydrogen bond N22-H···N14 2.17 Å; hydrogen bond N22-H···O4 2.15 Å | 0.0
2: C1-O2-C3-O4 2°; O2-C3-C5-C6 98°; C3-C5-C6-S7 -116°; N8-C9-C10-C11 -6°; C9-C10-C11-O12 61°; hydrogen bond O12-H···N8 2.09 Å; hydrogen bond N22-H···O4 2.13 Å | 7.9
3: C1-O2-C3-O4 -2°; O2-C3-C5-C6 -99°; C3-C5-C6-S7 112°; N8-C9-C10-C11 104°; C9-C10-C11-O12 180°; hydrogen bond N22-H···O4 2.16 Å; hydrogen bond N22-H···N13 2.19 Å | 8.7
4: C1-O2-C3-O4 1°; O2-C3-C5-C6 108°; C3-C5-C6-S7 -109°; N8-C9-C10-C11 93°; C9-C10-C11-O12 -168°; hydrogen bond O12-H···N14 2.20 Å; hydrogen bond N22-H···N13 2.21 Å; hydrogen bond N22-H···O4 2.15 Å | 11.6
5: C1-O2-C3-O4 2°; O2-C3-C5-C6 75°; C3-C5-C6-S7 101°; N8-C9-C10-C11 104°; C9-C10-C11-O12 180°; hydrogen bond N22-H···N13 2.18 Å | 13.4

CC(C)(C)CS(=O)(=O)c1cc[nH]c1Cl

1: C1-C2-C5-S6 48°; C2-C5-S6-O7 -78°; C5-S6-C9-C10 105° | 0.0
2: C1-C2-C5-S6 53°; C2-C5-S6-O7 38°; C5-S6-C9-C10 119° | 0.3
3: C1-C2-C5-S6 -178°; C2-C5-S6-O7 -66°; C5-S6-C9-C10 105° | 0.4
4: C1-C2-C5-S6 -53°; C2-C5-S6-O7 -168°; C5-S6-C9-C10 69° | 3.1